Effects of one substituent (computed, gas phase, 298.15 K, machine-learned potential, ±0.02 eV):

**Bond dissociation enthalpy**

substituent,molecule,product,bond dissociation enthalpy (eV)
mercapto,CC(CS)C(=O)O,C[C](CS)C(=O)O + [H],3.860
ethynyl,C#CCC(C)C(=O)O,C#CC[C](C)C(=O)O + [H],3.972
methoxycarbonyl,COC(=O)CC(C)C(=O)O,COC(=O)C[C](C)C(=O)O + [H],3.983
H,CC(C)C(=O)O,C[C](C)C(=O)O + [H],3.895
acetoxy,CC(=O)OCC(C)C(=O)O,C[C](COC(C)=O)C(=O)O + [H],3.985
methyl,CCC(C)C(=O)O,CC[C](C)C(=O)O + [H],3.920
benzyl,CC(CCc1ccccc1)C(=O)O,C[C](CCc1ccccc1)C(=O)O + [H],3.938
nitro,CC(C[N+](=O)[O-])C(=O)O,C[C](C[N+](=O)[O-])C(=O)O + [H],3.979
phenyl,CC(Cc1ccccc1)C(=O)O,C[C](Cc1ccccc1)C(=O)O + [H],3.910
ethyl,CCCC(C)C(=O)O,CCC[C](C)C(=O)O + [H],3.919
aminomethyl,CC(CCN)C(=O)O,C[C](CCN)C(=O)O + [H],3.928
hydroxymethyl,CC(CCO)C(=O)O,C[C](CCO)C(=O)O + [H],3.895
trifluoromethyl,CC(CC(F)(F)F)C(=O)O,C[C](CC(F)(F)F)C(=O)O + [H],3.949
carboxy,CC(CC(=O)O)C(=O)O,C[C](CC(=O)O)C(=O)O + [H],3.985
isopropyl,CC(C)CC(C)C(=O)O,C[C](CC(C)C)C(=O)O + [H],3.882
cyano,CC(CC#N)C(=O)O,C[C](CC#N)C(=O)O + [H],3.991
bromo,CC(CBr)C(=O)O,C[C](CBr)C(=O)O + [H],3.867
tert-butyl,CC(CC(C)(C)C)C(=O)O,C[C](CC(C)(C)C)C(=O)O + [H],3.866
carbamoyl,CC(CC(N)=O)C(=O)O,C[C](CC(N)=O)C(=O)O + [H],3.851
fluoro,CC(CF)C(=O)O,C[C](CF)C(=O)O + [H],3.976
methylsulfonyl,CC(CS(C)(=O)=O)C(=O)O,C[C](CS(C)(=O)=O)C(=O)O + [H],3.842
chloro,CC(CCl)C(=O)O,C[C](CCl)C(=O)O + [H],3.939
dimethylamino,CC(CN(C)C)C(=O)O,C[C](CN(C)C)C(=O)O + [H],3.964
methylthio,CSCC(C)C(=O)O,CSC[C](C)C(=O)O + [H],3.865
amino,CC(CN)C(=O)O,C[C](CN)C(=O)O + [H],4.007
hydroxy,CC(CO)C(=O)O,C[C](CO)C(=O)O + [H],3.999
acetyl,CC(=O)CC(C)C(=O)O,C[C](CC(C)=O)C(=O)O + [H],3.968
acetamido,CC(=O)NCC(C)C(=O)O,C[C](CNC(C)=O)C(=O)O + [H],3.984
vinyl,C=CCC(C)C(=O)O,C=CC[C](C)C(=O)O + [H],3.918
formyl,CC(CC=O)C(=O)O,C[C](CC=O)C(=O)O + [H],3.985
cyclopropyl,CC(CC1CC1)C(=O)O,C[C](CC1CC1)C(=O)O + [H],3.935
methoxy,COCC(C)C(=O)O,COC[C](C)C(=O)O + [H],3.962

substituent,molecule,product,bond dissociation enthalpy (eV)
acetoxy,CC(=O)Oc1cccc(C(C)C)c1,CC(=O)Oc1[c]c(C(C)C)ccc1 + [H],4.889
2-hydroxyethyl,CC(C)c1cccc(CCO)c1,CC(C)c1[c]c(CCO)ccc1 + [H],4.851
methyl,Cc1cccc(C(C)C)c1,Cc1[c]c(C(C)C)ccc1 + [H],4.847
cyclopropyl,CC(C)c1cccc(C2CC2)c1,CC(C)c1[c]c(C2CC2)ccc1 + [H],4.851
mercapto,CC(C)c1cccc(S)c1,CC(C)c1[c]c(S)ccc1 + [H],4.861
methoxy,COc1cccc(C(C)C)c1,COc1[c]c(C(C)C)ccc1 + [H],4.852
chloro,CC(C)c1cccc(Cl)c1,CC(C)c1[c]c(Cl)ccc1 + [H],4.931
bromo,CC(C)c1cccc(Br)c1,CC(C)c1[c]c(Br)ccc1 + [H],4.911
phenyl,CC(C)c1cccc(-c2ccccc2)c1,CC(C)c1[c]c(-c2ccccc2)ccc1 + [H],4.849
H,isopropylbenzene (CC(C)c1ccccc1),CC(C)c1[c]cccc1 + [H],4.852
isopropenyl,C=C(C)c1cccc(C(C)C)c1,C=C(C)c1[c]c(C(C)C)ccc1 + [H],4.816
hydroxy,CC(C)c1cccc(O)c1,CC(C)c1[c]c(O)ccc1 + [H],4.886
tert-butyl,CC(C)c1cccc(C(C)(C)C)c1,CC(C)c1[c]c(C(C)(C)C)ccc1 + [H],4.790
dimethylamino,CC(C)c1cccc(N(C)C)c1,CC(C)c1[c]c(N(C)C)ccc1 + [H],4.792
cyano,CC(C)c1cccc(C#N)c1,CC(C)c1[c]c(C#N)ccc1 + [H],4.933

**Oxime formation with NO**

substituent,molecule,product,reaction enthalpy (eV)
nitro,NCc1cccc(C(=O)C[N+](=O)[O-])c1,NCc1cccc(C(C[N+](=O)[O-])=NO)c1 + O,-0.462
chloro,NCc1cccc(C(=O)CCl)c1,NCc1cccc(C(CCl)=NO)c1 + O,-0.465
trifluoromethyl,NCc1cccc(C(=O)CC(F)(F)F)c1,NCc1cccc(C(CC(F)(F)F)=NO)c1 + O,-0.465
ethynyl,C#CCC(=O)c1cccc(CN)c1,C#CCC(=NO)c1cccc(CN)c1 + O,-0.426
ethyl,CCCC(=O)c1cccc(CN)c1,CCCC(=NO)c1cccc(CN)c1 + O,-0.415
cyano,N#CCC(=O)c1cccc(CN)c1,N#CCC(=NO)c1cccc(CN)c1 + O,-0.435
vinyl,C=CCC(=O)c1cccc(CN)c1,C=CCC(=NO)c1cccc(CN)c1 + O,-0.451
amino,NCC(=O)c1cccc(CN)c1,NCC(=NO)c1cccc(CN)c1 + O,-0.350
isopropyl,CC(C)CC(=O)c1cccc(CN)c1,CC(C)CC(=NO)c1cccc(CN)c1 + O,-0.432
benzyl,NCc1cccc(C(=O)CCc2ccccc2)c1,NCc1cccc(C(CCc2ccccc2)=NO)c1 + O,-0.496
hydroxymethyl,NCc1cccc(C(=O)CCO)c1,NCc1cccc(C(CCO)=NO)c1 + O,-0.325
methyl,CCC(=O)c1cccc(CN)c1,CCC(=NO)c1cccc(CN)c1 + O,-0.403
methylsulfonyl,CS(=O)(=O)CC(=O)c1cccc(CN)c1,CS(=O)(=O)CC(=NO)c1cccc(CN)c1 + O,-0.483
mercapto,NCc1cccc(C(=O)CS)c1,NCc1cccc(C(CS)=NO)c1 + O,-0.418
tert-butyl,CC(C)(C)CC(=O)c1cccc(CN)c1,CC(C)(C)CC(=NO)c1cccc(CN)c1 + O,-0.448
aminomethyl,NCCC(=O)c1cccc(CN)c1,NCCC(=NO)c1cccc(CN)c1 + O,-0.341
phenyl,NCc1cccc(C(=O)Cc2ccccc2)c1,NCc1cccc(C(Cc2ccccc2)=NO)c1 + O,-0.355
bromo,NCc1cccc(C(=O)CBr)c1,NCc1cccc(C(CBr)=NO)c1 + O,-0.464
methoxy,COCC(=O)c1cccc(CN)c1,COCC(=NO)c1cccc(CN)c1 + O,-0.439
cyclopropyl,NCc1cccc(C(=O)CC2CC2)c1,NCc1cccc(C(CC2CC2)=NO)c1 + O,-0.365
H,CC(=O)c1cccc(CN)c1,CC(=NO)c1cccc(CN)c1 + O,-0.418
fluoro,NCc1cccc(C(=O)CF)c1,NCc1cccc(C(CF)=NO)c1 + O,-0.445
carbamoyl,NCc1cccc(C(=O)CC(N)=O)c1,NCc1cccc(C(CC(N)=O)=NO)c1 + O,-0.489
methoxycarbonyl,COC(=O)CC(=O)c1cccc(CN)c1,COC(=O)CC(=NO)c1cccc(CN)c1 + O,-0.447
methylthio,CSCC(=O)c1cccc(CN)c1,CSCC(=NO)c1cccc(CN)c1 + O,-0.417
hydroxy,NCc1cccc(C(=O)CO)c1,NCc1cccc(C(CO)=NO)c1 + O,-0.292
acetoxy,CC(=O)OCC(=O)c1cccc(CN)c1,CC(=O)OCC(=NO)c1cccc(CN)c1 + O,-0.394
acetamido,CC(=O)NCC(=O)c1cccc(CN)c1,CC(=O)NCC(=NO)c1cccc(CN)c1 + O,-0.385
carboxy,NCc1cccc(C(=O)CC(=O)O)c1,NCc1cccc(C(CC(=O)O)=NO)c1 + O,-0.435
dimethylamino,CN(C)CC(=O)c1cccc(CN)c1,CN(C)CC(=NO)c1cccc(CN)c1 + O,-0.436